Computed electron affinities of radicals (isolated molecules, 298.15 K, machine-learned potential, ±2 kJ/mol):

| radical | anion | electron affinity (kJ/mol) |
| --- | --- | --- |
| [CH2]C(=O)OC(NC(=O)c1ccccc1)SC | [CH2-]C(=O)OC(NC(=O)c1ccccc1)SC | 245.5 |
| CSC([O])NC(=O)c1ccccc1 | CSC([O-])NC(=O)c1ccccc1 | 293.6 |
| CSC([N]C(=O)c1ccccc1)SC | CSC([N-]C(=O)c1ccccc1)SC | 325.9 |
| CSC([N]C(=O)c1ccccc1)OC(C)=O | CSC([N-]C(=O)c1ccccc1)OC(C)=O | 326.6 |
| CSC(O)[N]C(=O)c1ccccc1 | CSC(O)[N-]C(=O)c1ccccc1 | 333.5 |